# Conformers (calculated, isolated molecules, atoms numbered as in the SMILES, hydrogens last, ±0.1 kcal/mol)

## C#Cc1c(C)nnc2nc(CNc3ccc4nc[nH]c4c3)nnc12

conformer	shape	energy above the lowest (kcal/mol)
1	N9-C10-C11-N12 117°; C10-C11-N12-C13 -61°; C11-N12-C13-C14 163°	0.00
2	N9-C10-C11-N12 -54°; C10-C11-N12-C13 -59°; C11-N12-C13-C14 161°	0.64
3	N9-C10-C11-N12 -12°; C10-C11-N12-C13 166°; C11-N12-C13-C14 -164°	0.72
4	N9-C10-C11-N12 12°; C10-C11-N12-C13 -165°; C11-N12-C13-C14 -21°	1.36
5	N9-C10-C11-N12 -109°; C10-C11-N12-C13 86°; C11-N12-C13-C14 167°	1.50

## OB(O)N1CC[C@H](SCN2CCCC[C@H]3C[C@H]3C2)C1

conformer	shape	energy above the lowest (kcal/mol)
1	H20-O1-B2-O3 180°; O1-B2-O3-H21 0°; O1-B2-N4-C5 -7°; C6-C7-S8-C9 169°; C7-S8-C9-N10 65°	0.00
2	H20-O1-B2-O3 0°; O1-B2-O3-H21 179°; O1-B2-N4-C5 -179°; C6-C7-S8-C9 87°; C7-S8-C9-N10 -64°	0.21
3	H20-O1-B2-O3 -1°; O1-B2-O3-H21 0°; O1-B2-N4-C5 -1°; C6-C7-S8-C9 76°; C7-S8-C9-N10 60°	1.99
4	H20-O1-B2-O3 1°; O1-B2-O3-H21 0°; O1-B2-N4-C5 174°; C6-C7-S8-C9 -178°; C7-S8-C9-N10 -90°	2.79
5	H20-O1-B2-O3 1°; O1-B2-O3-H21 1°; O1-B2-N4-C5 -177°; C6-C7-S8-C9 180°; C7-S8-C9-N10 85°	3.16

## OB(O)N1CC[C@H](SCN2CCCC[C@H]3C[C@@H]3C2)C1

conformer	shape	energy above the lowest (kcal/mol)
1	H20-O1-B2-O3 178°; O1-B2-O3-H21 -1°; O1-B2-N4-C5 179°; C6-C7-S8-C9 172°; C7-S8-C9-N10 -59°	0.00
2	H20-O1-B2-O3 179°; O1-B2-O3-H21 -1°; O1-B2-N4-C5 179°; C6-C7-S8-C9 67°; C7-S8-C9-N10 58°	2.07
3	H20-O1-B2-O3 -1°; O1-B2-O3-H21 0°; O1-B2-N4-C5 2°; C6-C7-S8-C9 -174°; C7-S8-C9-N10 -59°	2.95
4	H20-O1-B2-O3 -1°; O1-B2-O3-H21 -1°; O1-B2-N4-C5 -1°; C6-C7-S8-C9 68°; C7-S8-C9-N10 161°	6.01

## OB(O)N1CC[C@H](SCN2CCCC[C@@H]3C[C@H]3C2)C1

conformer	shape	energy above the lowest (kcal/mol)
1	H20-O1-B2-O3 -178°; O1-B2-O3-H21 1°; O1-B2-N4-C5 -179°; C6-C7-S8-C9 -67°; C7-S8-C9-N10 72°	0.00
2	H20-O1-B2-O3 176°; O1-B2-O3-H21 -1°; O1-B2-N4-C5 -7°; C6-C7-S8-C9 -71°; C7-S8-C9-N10 131°	4.48
3	H20-O1-B2-O3 0°; O1-B2-O3-H21 0°; O1-B2-N4-C5 3°; C6-C7-S8-C9 173°; C7-S8-C9-N10 166°	6.27
4	H20-O1-B2-O3 0°; O1-B2-O3-H21 2°; O1-B2-N4-C5 -5°; C6-C7-S8-C9 172°; C7-S8-C9-N10 164°	6.95

## CC(C)[C@H]1C[C@@H](O)N[C@H]2CCC[C@@]21C#N

conformer	shape	energy above the lowest (kcal/mol)
1	C1-C2-C4-C5 -46°; C5-C6-O7-H27 175°; C2 on C4 equatorial; O7 on C6 equatorial; C10 on C9 equatorial; C12 on C13 equatorial; C14 on C13 axial	0.00
2	C1-C2-C4-C5 -175°; C5-C6-O7-H27 67°; C2 on C4 equatorial; O7 on C6 equatorial; C10 on C9 equatorial; C12 on C13 equatorial; C14 on C13 axial	1.09
3	C1-C2-C4-C5 -70°; C5-C6-O7-H27 69°; C2 on C4 equatorial; O7 on C6 equatorial; C10 on C9 equatorial; C12 on C13 equatorial; C14 on C13 axial	1.76
4	C1-C2-C4-C5 78°; C5-C6-O7-H27 -40°; C2 on C4 equatorial; O7 on C6 equatorial; C10 on C9 equatorial; C12 on C13 equatorial; C14 on C13 axial	3.29

## CNS(=O)(=O)CCN

conformer	shape	energy above the lowest (kcal/mol)
1	C1-N2-S3-O4 175°; N2-S3-C6-C7 -71°; S3-C6-C7-N8 66°; C6-C7-N8-H17 77°; hydrogen bond N2-H···N8 2.29 Å	0.00
2	C1-N2-S3-O4 -59°; N2-S3-C6-C7 -75°; S3-C6-C7-N8 67°; C6-C7-N8-H17 75°; hydrogen bond N2-H···N8 2.16 Å	1.11
3	C1-N2-S3-O4 21°; N2-S3-C6-C7 173°; S3-C6-C7-N8 -80°; C6-C7-N8-H17 65°; hydrogen bond N8-H···O4 2.26 Å	1.15
4	C1-N2-S3-O4 -152°; N2-S3-C6-C7 68°; S3-C6-C7-N8 73°; C6-C7-N8-H17 -54°; hydrogen bond N8-H···O4 2.26 Å	1.24
5	C1-N2-S3-O4 5°; N2-S3-C6-C7 61°; S3-C6-C7-N8 71°; C6-C7-N8-H17 68°; hydrogen bond N8-H···O4 2.25 Å	1.59